Bond strengths (calculated, isolated molecules, 298.15 K, from a machine-learned potential, ±3 kJ/mol):

CCOc1c(C)cc(NS(=O)(=O)c2cccc(NO)c2)nc1NN

bond: radicals formed; bond dissociation enthalpy (kJ/mol)
- C-H: CCOc1c(C)[c]c(NS(=O)(=O)c2cccc(NO)c2)nc1NN + [H] (hydrogen atom); 485.2
- C-H: CCOc1c(C)cc(NS(=O)(=O)c2[c]ccc(NO)c2)nc1NN + [H] (hydrogen atom); 483.9
- C-H: CCOc1c(C)cc(NS(=O)(=O)c2[c]c(NO)ccc2)nc1NN + [H] (hydrogen atom); 481.5
- C-H: CCOc1c(C)cc(NS(=O)(=O)c2cc[c]c(NO)c2)nc1NN + [H] (hydrogen atom); 475.4
- C-H: CCOc1c(C)cc(NS(=O)(=O)c2c[c]cc(NO)c2)nc1NN + [H] (hydrogen atom); 472.9
- C-N: CCOc1c(C)c[c]nc1NN + [NH]S(=O)(=O)c1cccc(NO)c1; 456.2
- C-C: CCOc1[c]cc(NS(=O)(=O)c2cccc(NO)c2)nc1NN + [CH3] (methyl radical); 436.1
- C-O: CC[O] + Cc1[c]c(NN)nc(NS(=O)(=O)c2cccc(NO)c2)c1; 431.2
- C-H: [CH2]COc1c(C)cc(NS(=O)(=O)c2cccc(NO)c2)nc1NN + [H] (hydrogen atom); 430.5
- C-H: C[CH]Oc1c(C)cc(NS(=O)(=O)c2cccc(NO)c2)nc1NN + [H] (hydrogen atom); 404.0
- N-H: CCOc1c(C)cc([N]S(=O)(=O)c2cccc(NO)c2)nc1NN + [H] (hydrogen atom); 386.9
- C-H: [CH2]c1cc(NS(=O)(=O)c2cccc(NO)c2)nc(NN)c1OCC + [H] (hydrogen atom); 384.5
- C-C: [CH3] (methyl radical) + [CH2]Oc1c(C)cc(NS(=O)(=O)c2cccc(NO)c2)nc1NN; 379.0
- C-S: CCOc1c(C)cc(N[S](=O)=O)nc1NN + ONc1c[c]ccc1; 364.1
- C-N: CCOc1c(C)cc(NS(=O)(=O)c2c[c]ccc2)nc1NN + [NH]O; 362.6
- C-N: CCOc1[c]nc(NS(=O)(=O)c2cccc(NO)c2)cc1C + [NH]N; 360.1
- N-H: CCOc1c(C)cc(NS(=O)(=O)c2cccc(NO)c2)nc1N[NH] + [H] (hydrogen atom); 340.2
- N-H: CCOc1c(C)cc(NS(=O)(=O)c2cccc(NO)c2)nc1[N]N + [H] (hydrogen atom); 325.0
- N-H: CCOc1c(C)cc(NS(=O)(=O)c2cccc([N]O)c2)nc1NN + [H] (hydrogen atom); 317.5
- O-H: CCOc1c(C)cc(NS(=O)(=O)c2cccc(N[O])c2)nc1NN + [H] (hydrogen atom); 303.7
- N-S: CCOc1c(C)cc([NH])nc1NN + O=[S](=O)c1cccc(NO)c1; 265.4
- N-N: CCOc1c(C)cc(NS(=O)(=O)c2cccc(NO)c2)nc1[NH] + [NH2] (amino radical); 256.3
- C-O: [CH2]C (ethyl radical) + Cc1cc(NS(=O)(=O)c2cccc(NO)c2)nc(NN)c1[O]; 223.5
- N-O: CCOc1c(C)cc(NS(=O)(=O)c2cccc([NH])c2)nc1NN + [OH] (hydroxyl radical); 218.9

CCOc1c(CCO)cc(S(N)(=O)=O)c(Cl)c1C(=O)O

- C-H: CCOc1c(CCO)[c]c(S(N)(=O)=O)c(Cl)c1C(=O)O + [H] (hydrogen atom); 479.7
- O-H: CCOc1c(CCO)cc(S(N)(=O)=O)c(Cl)c1C([O])=O + [H] (hydrogen atom); 459.3
- C-O: CCOc1c(CCO)cc(S(N)(=O)=O)c(Cl)c1[C]=O + [OH] (hydroxyl radical); 449.0
- N-H: CCOc1c(CCO)cc(S([NH])(=O)=O)c(Cl)c1C(=O)O + [H] (hydrogen atom); 448.0
- O-H: CCOc1c(CC[O])cc(S(N)(=O)=O)c(Cl)c1C(=O)O + [H] (hydrogen atom); 443.5
- C-C: CCOc1[c]cc(S(N)(=O)=O)c(Cl)c1C(=O)O + [CH2]CO; 434.7
- C-H: [CH2]COc1c(CCO)cc(S(N)(=O)=O)c(Cl)c1C(=O)O + [H] (hydrogen atom); 431.0
- C-O: CC[O] + NS(=O)(=O)c1cc(CCO)[c]c(C(=O)O)c1Cl; 425.1
- C-C: CCOc1[c]c(Cl)c(S(N)(=O)=O)cc1CCO + O=[C]O; 417.0
- C-H: C[CH]Oc1c(CCO)cc(S(N)(=O)=O)c(Cl)c1C(=O)O + [H] (hydrogen atom); 408.8
- C-O: [CH2]Cc1cc(S(N)(=O)=O)c(Cl)c(C(=O)O)c1OCC + [OH] (hydroxyl radical); 401.7
- C-H: CCOc1c(C[CH]O)cc(S(N)(=O)=O)c(Cl)c1C(=O)O + [H] (hydrogen atom); 392.8
- C-Cl: CCOc1c(C(=O)O)[c]c(S(N)(=O)=O)cc1CCO + [Cl] (chlorine atom); 390.6
- C-C: [CH3] (methyl radical) + [CH2]Oc1c(CCO)cc(S(N)(=O)=O)c(Cl)c1C(=O)O; 379.4
- C-H: CCOc1c([CH]CO)cc(S(N)(=O)=O)c(Cl)c1C(=O)O + [H] (hydrogen atom); 378.8
- C-S: CCOc1c(CCO)c[c]c(Cl)c1C(=O)O + N[S](=O)=O; 349.3
- N-S: CCOc1c(CCO)cc([S](=O)=O)c(Cl)c1C(=O)O + [NH2] (amino radical); 327.3
- C-C: [CH2]c1cc(S(N)(=O)=O)c(Cl)c(C(=O)O)c1OCC + [CH2]O; 315.9
- C-O: [CH2]C (ethyl radical) + NS(=O)(=O)c1cc(CCO)c([O])c(C(=O)O)c1Cl; 282.0

CCOc1c(CO)ccc(N(O)C(C)=O)c1C(C)C

- C-H: CCOc1c(CO)c[c]c(N(O)C(C)=O)c1C(C)C + [H] (hydrogen atom); 475.1
- C-H: CCOc1c(CO)[c]cc(N(O)C(C)=O)c1C(C)C + [H] (hydrogen atom); 473.5
- O-H: CCOc1c(C[O])ccc(N(O)C(C)=O)c1C(C)C + [H] (hydrogen atom); 438.2
- C-H: [CH2]COc1c(CO)ccc(N(O)C(C)=O)c1C(C)C + [H] (hydrogen atom); 430.7
- C-H: [CH2]C(C)c1c(N(O)C(C)=O)ccc(CO)c1OCC + [H] (hydrogen atom); 421.3
- C-O: CC[O] + CC(=O)N(O)c1ccc(CO)[c]c1C(C)C; 406.8
- C-H: [CH2]C(=O)N(O)c1ccc(CO)c(OCC)c1C(C)C + [H] (hydrogen atom); 405.2
- C-C: CCOc1[c]c(N(O)C(C)=O)ccc1CO + C[CH]C (isopropyl radical); 405.0
- C-C: CCOc1[c]ccc(N(O)C(C)=O)c1C(C)C + [CH2]O; 403.1
- C-H: C[CH]Oc1c(CO)ccc(N(O)C(C)=O)c1C(C)C + [H] (hydrogen atom); 396.8
- C-C: CCOc1c(CO)ccc(N(O)[C]=O)c1C(C)C + [CH3] (methyl radical); 382.3
- C-H: CCOc1c(CO)ccc(N(O)C(C)=O)c1[C](C)C + [H] (hydrogen atom); 369.6
- C-C: [CH3] (methyl radical) + [CH2]Oc1c(CO)ccc(N(O)C(C)=O)c1C(C)C; 368.4
- C-O: [CH2]c1ccc(N(O)C(C)=O)c(C(C)C)c1OCC + [OH] (hydroxyl radical); 340.2
- C-N: CCOc1c(C(C)C)[c]ccc1CO + CC(=O)[N]O; 335.9
- C-H: CCOc1c([CH]O)ccc(N(O)C(C)=O)c1C(C)C + [H] (hydrogen atom); 334.1
- O-H: CCOc1c(CO)ccc(N([O])C(C)=O)c1C(C)C + [H] (hydrogen atom); 324.7
- C-C: C[CH]c1c(N(O)C(C)=O)ccc(CO)c1OCC + [CH3] (methyl radical); 323.3
- C-N: CCOc1c(CO)ccc([N]O)c1C(C)C + C[C]=O (acetyl radical); 273.5
- C-O: [CH2]C (ethyl radical) + CC(=O)N(O)c1ccc(CO)c([O])c1C(C)C; 255.3
- N-O: CCOc1c(CO)ccc([N]C(C)=O)c1C(C)C + [OH] (hydroxyl radical); 230.2

CCOc1c(O)cccc1F

- C-F: CCOc1[c]cccc1O + [F] (fluorine atom); 512.8
- C-H: CCOc1c(F)[c]ccc1O + [H] (hydrogen atom); 484.0
- C-H: CCOc1c(O)[c]ccc1F + [H] (hydrogen atom); 483.0
- C-H: CCOc1c(O)c[c]cc1F + [H] (hydrogen atom); 473.9
- C-O: CCOc1[c]cccc1F + [OH] (hydroxyl radical); 467.2
- C-O: CC[O] + Oc1[c]c(F)ccc1; 429.2
- C-H: [CH2]COc1c(O)cccc1F + [H] (hydrogen atom); 429.0
- C-H: C[CH]Oc1c(O)cccc1F + [H] (hydrogen atom); 406.3
- C-C: [CH3] (methyl radical) + [CH2]Oc1c(O)cccc1F; 375.7
- O-H: CCOc1c([O])cccc1F + [H] (hydrogen atom); 363.6
- C-O: [CH2]C (ethyl radical) + [O]c1c(O)cccc1F; 244.5